# Calculated bonds broken and formed (isolated molecules, 298.15 K, bond dissociation enthalpies in kJ/mol, ±2 kJ/mol)

NC(=O)COC(=O)C(N)[N+](=O)[O-] + Br -> NC(C(=O)OCBr)[N+](=O)[O-] + NC=O: ΔH 59 kJ/mol
  broken: C-C in NC(=O)COC(=O)C(N)[N+](=O)[O-] 370, Br-H in Br 365
  formed: C-Br in NC(C(=O)OCBr)[N+](=O)[O-] 283, C-H in NC=O 393

C=C(C)CCO + CCl -> C=C(CC)CCO + Cl: ΔH -29 kJ/mol
  broken: C-H in C=C(C)CCO 371, C-Cl in CCl 350
  formed: C-C in C=C(CC)CCO 319, H-Cl in Cl 431

CC(C)N(F)C(=O)O + CCl -> COC(=O)N(F)C(C)C + Cl: ΔH 11 kJ/mol
  broken: O-H in CC(C)N(F)C(=O)O 461, C-Cl in CCl 350
  formed: O-C in COC(=O)N(F)C(C)C 369, H-Cl in Cl 431